## Calculated enthalpies of isomers (isolated molecules, 298.15 K)

### C11H13ClN4O2S (±3 kJ/mol)

isomer: relative enthalpy (kJ/mol)
C#C[C@@]1(N(C)c2cnns2)CC[C@H]([N+](=O)[O-])[C@@H](Cl)C1: 308
CC(C)O[C@@H](c1nnsn1)[C@@H]1c2nocc2C[C@H]1Cl: 38
O=Cc1nnc(C(=O)C[C@@H]2CCSCNC2)c(Cl)n1: 0

### C6H13N (±1.4 kJ/mol)

CCNCC1CC1: 118
C=CCNCCC: 97
CCN1CCCC1: 43
C[C@@H]1CCN(C)C1: 41
CC[C@@H]1CCNC1: 32
CN1CCCCC1: 27
CC1CCNCC1: 6
C[C@@H]1CCCCN1: 0